## Calculated isomers of C3H5FN2 (isolated molecules, 298.15 K, ±0.3 kcal/mol)

isomer: ΔH relative to the lowest isomer listed (kcal/mol)
C[C@](N)(F)C#N: 0.0
N=C=NCCF: 17.1